Geometry and vibrations, calculated (isolated molecules, Å, at the energy minimum)

OCc1ccc(Oc2ccccc2)[nH]1, C11H11NO2

Vibrational wavenumbers, cm⁻¹: 22, 39, 62, 82, 131, 203, 257, 306, 338, 359, 415, 418, 463, 489, 510, 568, 612, 631, 675, 701, 714, 760, 764, 794, 837, 838, 852, 909, 967, 981, 999, 1000, 1016, 1023, 1039, 1045, 1067, 1100, 1170, 1184, 1195, 1206, 1247, 1263, 1308, 1325, 1352, 1354, 1422, 1452, 1471, 1492, 1512, 1527, 1562, 1638, 1642, 1655, 3041, 3093, 3185, 3192, 3203, 3208, 3214, 3247, 3270, 3665, 3827
Zero-point energy: 527 kJ/mol
Entropy at 298.15 K (vibrations below 60 cm^-1 counted as 60): 459.8 J/(mol K)
Rotational constants (GHz): 1.734, 0.329, 0.322

25
OCc1ccc(Oc2ccccc2)[nH]1
C -0.624 0.110 -0.993
N 0.241 1.166 -0.990
C -0.659 -1.847 3.579
C -1.209 -0.621 1.153
C 2.086 2.118 -2.373
O 1.548 3.437 -2.402
H 0.844 3.447 -3.054
H 2.841 2.143 -1.588
C 0.698 -0.049 -2.786
H 0.200 1.943 -0.354
C 0.042 -1.187 1.360
C -1.907 -1.272 3.352
H 2.586 1.867 -3.310
H -0.887 -1.586 -2.333
C -2.187 -0.657 2.140
C -0.369 -0.679 -2.081
C 1.053 1.086 -2.098
H 0.790 -1.157 0.582
H -2.666 -1.302 4.120
H 1.159 -0.392 -3.697
H 1.278 -2.242 2.749
H -3.148 -0.205 1.943
H -0.444 -2.326 4.523
O -1.573 0.006 -0.025
C 0.306 -1.800 2.583

OCc1ccc[nH]1, C5H7NO

Vibrational wavenumbers, cm⁻¹: 61, 155, 290, 343, 437, 517, 629, 641, 726, 739, 812, 878, 898, 969, 972, 1044, 1053, 1114, 1141, 1200, 1270, 1302, 1358, 1421, 1449, 1475, 1510, 1517, 1621, 3043, 3094, 3246, 3259, 3277, 3678, 3830
Zero-point energy: 305 kJ/mol
Entropy at 298.15 K (vibrations below 60 cm^-1 counted as 60): 336.4 J/(mol K)
Rotational constants (GHz): 6.949, 1.929, 1.618

14
OCc1ccc[nH]1
H -1.576 0.610 1.494
N 0.849 -0.720 -0.216
H -1.192 -0.148 -2.106
C 1.179 -1.137 1.044
H -1.753 1.213 -1.138
H 0.403 2.084 -1.549
C -0.292 0.038 -0.175
O 0.070 1.406 -2.142
H 1.398 -0.863 -1.043
C -0.873 0.626 -1.410
C 0.228 -0.655 1.910
H 0.205 -0.818 2.973
C -0.701 0.094 1.137
H 2.056 -1.731 1.222

Oc1ccc(-c2ccncc2)[nH]1, C9H8N2O

Vibrational wavenumbers, cm⁻¹: 38, 92, 127, 218, 232, 310, 322, 372, 384, 441, 488, 531, 640, 660, 671, 678, 710, 742, 754, 822, 843, 867, 950, 974, 1002, 1006, 1026, 1055, 1083, 1090, 1113, 1182, 1243, 1247, 1269, 1298, 1343, 1354, 1428, 1460, 1514, 1536, 1576, 1599, 1633, 1662, 3168, 3173, 3188, 3203, 3250, 3264, 3682, 3865
Zero-point energy: 409 kJ/mol
Entropy at 298.15 K (vibrations below 60 cm^-1 counted as 60): 406.9 J/(mol K)
Rotational constants (GHz): 3.018, 0.508, 0.437

20
Oc1ccc(-c2ccncc2)[nH]1
H -0.053 0.794 2.387
C -0.544 0.595 0.293
N 0.500 -1.114 -1.177
C -0.692 1.123 1.580
C -1.431 1.066 -0.679
C 1.594 -0.768 0.719
H 1.893 -0.363 1.670
C -1.677 2.066 1.821
H -1.375 0.732 -1.706
C -2.390 2.008 -0.330
N -2.530 2.518 0.894
C 0.484 -0.385 0.001
H 2.494 -3.308 -2.103
O 1.735 -2.743 -2.257
C 1.576 -1.937 -1.182
H 3.212 -2.252 0.239
H -3.077 2.378 -1.080
H -1.795 2.478 2.815
H -0.220 -1.133 -1.875
C 2.296 -1.754 -0.028